Electron affinities of radicals (computed, isolated molecules, 298.15 K, ±1.9 kJ/mol):

| radical | anion | electron affinity (kJ/mol) |
| --- | --- | --- |
| [CH2]S(=O)(=O)CC=CS | [CH2-]S(=O)(=O)CC=CS | 244.2 |
| CS(=O)(=O)[CH]C=CS | CS(=O)(=O)[CH-]C=CS | 215.6 |
| CS(=O)(=O)CC=C[S] | CS(=O)(=O)CC=C[S-] | 283.9 |